**Electron affinities of radicals (computed, isolated molecules, 298.15 K, ±0.5 kcal/mol)**

radical: anion; electron affinity (kcal/mol)
C=CCC([O])C=C: C=CCC([O-])C=C; 52.4
[CH2]S(=O)c1ccc(-c2ccc(C(F)(F)F)cc2)o1: [CH2-]S(=O)c1ccc(-c2ccc(C(F)(F)F)cc2)o1; 53.9
C=CCOC(=O)[CH]O: C=CCOC(=O)[CH-]O; 29.6
C=CCOC(=O)C[O]: C=CCOC(=O)C[O-]; 54.5
[CH2]C(=O)COC(=O)C(N)C(C)=O: [CH2-]C(=O)COC(=O)C(N)C(C)=O; 58.4
CC(=O)[CH]OC(=O)C(N)C(C)=O: CC(=O)[CH-]OC(=O)C(N)C(C)=O; 55.4
CC(=O)COC(=O)[C](N)C(C)=O: CC(=O)COC(=O)[C-](N)C(C)=O; 49.5
CC(=O)COC(=O)C([NH])C(C)=O: CC(=O)COC(=O)C([NH-])C(C)=O; 44.5
[CH2]C(=O)C(N)C(=O)OCC(C)=O: [CH2-]C(=O)C(N)C(=O)OCC(C)=O; 55.6
[O]c1cccc2ccc(-c3ccccc3)cc12: [O-]c1cccc2ccc(-c3ccccc3)cc12; 55.5
[O]Nc1ccsc1: [O-]Nc1ccsc1; 21.3
O[N]c1ccsc1: O[N-]c1ccsc1; 26.6
[CH2]S(=O)(=O)C1CCC1=O: [CH2-]S(=O)(=O)C1CCC1=O; 58.4
CS(=O)(=O)[C]1CCC1=O: CS(=O)(=O)[C-]1CCC1=O; 69.1
CS(=O)(=O)C1C[CH]C1=O: CS(=O)(=O)C1C[CH-]C1=O; 60.2
CCOCP(C)C1=C(S)[N]C(C=O)=C1: CCOCP(C)c1cc(C=O)[n-]c1S; 71.4
CCOCP(C)c1cc(C=O)[nH]c1[S]: CCOCP(C)c1cc(C=O)[nH]c1[S-]; 66.5